# Conformers (computed, isolated molecules, atoms numbered as in the SMILES, hydrogens last, ±0.4 kJ/mol)

## O/N=C(\CC(F)F)c1ccncc1

conformer: shape | relative energy (kJ/mol)
1: H14-O1-N2-C3 179°; N2-C3-C4-C5 76°; C3-C4-C5-F6 64°; N2-C3-C8-C9 -158° | 0.00
2: H14-O1-N2-C3 -180°; N2-C3-C4-C5 -111°; C3-C4-C5-F6 -179°; N2-C3-C8-C9 18° | 7.53
3: H14-O1-N2-C3 180°; N2-C3-C4-C5 92°; C3-C4-C5-F6 67°; N2-C3-C8-C9 5° | 10.01

## CCOc1nccc2ccc(C(C)=O)c(C)c12

1: C1-C2-O3-C4 179°; C2-O3-C4-N5 0°; C10-C11-C12-C13 34° | 0.00
2: C1-C2-O3-C4 -179°; C2-O3-C4-N5 0°; C10-C11-C12-C13 53° | 0.86
3: C1-C2-O3-C4 179°; C2-O3-C4-N5 1°; C10-C11-C12-C13 131° | 1.02
4: C1-C2-O3-C4 81°; C2-O3-C4-N5 2°; C10-C11-C12-C13 -35° | 2.54
5: C1-C2-O3-C4 81°; C2-O3-C4-N5 3°; C10-C11-C12-C13 129° | 3.40

## CP(C)CC(=O)SCCC(=O)O

1: C1-P2-C4-C5 58°; P2-C4-C5-O6 -74°; C4-C5-S7-C8 -177°; C5-S7-C8-C9 -77°; S7-C8-C9-C10 -177° | 0.00
2: C1-P2-C4-C5 78°; P2-C4-C5-O6 -77°; C4-C5-S7-C8 -175°; C5-S7-C8-C9 78°; S7-C8-C9-C10 68° | 2.09
3: C1-P2-C4-C5 -178°; P2-C4-C5-O6 79°; C4-C5-S7-C8 175°; C5-S7-C8-C9 -75°; S7-C8-C9-C10 -175° | 3.50
4: C1-P2-C4-C5 177°; P2-C4-C5-O6 -81°; C4-C5-S7-C8 -176°; C5-S7-C8-C9 -78°; S7-C8-C9-C10 -176° | 4.25
5: C1-P2-C4-C5 180°; P2-C4-C5-O6 78°; C4-C5-S7-C8 175°; C5-S7-C8-C9 -77°; S7-C8-C9-C10 -66° | 4.38

## O=C(Nc1ccco1)NC(F)(F)F

1: O1-C2-N3-C4 -2°; C2-N3-C4-C5 -1°; O1-C2-N9-C10 150°; C2-N9-C10-F11 -173° | 0.00
2: O1-C2-N3-C4 -168°; C2-N3-C4-C5 -90°; O1-C2-N9-C10 -5°; C2-N9-C10-F11 64° | 3.31
3: O1-C2-N3-C4 164°; C2-N3-C4-C5 -117°; O1-C2-N9-C10 7°; C2-N9-C10-F11 58° | 3.98
4: O1-C2-N3-C4 -4°; C2-N3-C4-C5 93°; O1-C2-N9-C10 151°; C2-N9-C10-F11 67° | 8.60
5: O1-C2-N3-C4 0°; C2-N3-C4-C5 -5°; O1-C2-N9-C10 8°; C2-N9-C10-F11 57° | 9.45

## CS(=O)(=O)CC[C@@H](Cl)c1ccccc1

1: C1-S2-C5-C6 -176°; S2-C5-C6-C7 -74°; C5-C6-C7-Cl8 -180°; C6-C7-C9-C10 110° | 0.00
2: C1-S2-C5-C6 -175°; S2-C5-C6-C7 -73°; C5-C6-C7-Cl8 -179°; C6-C7-C9-C10 -63° | 0.09
3: C1-S2-C5-C6 -64°; S2-C5-C6-C7 -71°; C5-C6-C7-Cl8 180°; C6-C7-C9-C10 108° | 1.62
4: C1-S2-C5-C6 -179°; S2-C5-C6-C7 78°; C5-C6-C7-Cl8 63°; C6-C7-C9-C10 104° | 1.90
5: C1-S2-C5-C6 -96°; S2-C5-C6-C7 63°; C5-C6-C7-Cl8 58°; C6-C7-C9-C10 109° | 3.35

## COC(=O)[C@@H](C=O)CCO

1: C1-O2-C3-O4 -1°; O2-C3-C5-C6 68°; C3-C5-C6-O7 130°; C3-C5-C8-C9 79°; C5-C8-C9-O10 -51°; hydrogen bond O10-H···O4 2.27 Å | 0.00
2: C1-O2-C3-O4 -5°; O2-C3-C5-C6 157°; C3-C5-C6-O7 142°; C3-C5-C8-C9 -57°; C5-C8-C9-O10 68°; hydrogen bond O10-H···O4 2.28 Å | 2.79
3: C1-O2-C3-O4 1°; O2-C3-C5-C6 59°; C3-C5-C6-O7 119°; C3-C5-C8-C9 167°; C5-C8-C9-O10 -58° | 2.82
4: C1-O2-C3-O4 4°; O2-C3-C5-C6 78°; C3-C5-C6-O7 4°; C3-C5-C8-C9 70°; C5-C8-C9-O10 60° | 3.11
5: C1-O2-C3-O4 -1°; O2-C3-C5-C6 166°; C3-C5-C6-O7 134°; C3-C5-C8-C9 149°; C5-C8-C9-O10 49°; hydrogen bond O10-H···O7 2.13 Å | 4.32